**Conformers (calculated, gas phase, atoms numbered as in the SMILES, hydrogens last, ±0.1 kcal/mol)**

C#C/C=N\CF:

| conformer | shape | ΔE (kcal/mol) |
| --- | --- | --- |
| 1 | C3-N4-C5-F6 180° | 0.00 |
| 2 | C3-N4-C5-F6 -65° | 2.73 |

C#C/C=N/COC(F)(F)F:

| conformer | shape | ΔE (kcal/mol) |
| --- | --- | --- |
| 1 | C3-N4-C5-O6 1°; N4-C5-O6-C7 -103°; C5-O6-C7-F8 -65° | 0.00 |
| 2 | C3-N4-C5-O6 0°; N4-C5-O6-C7 177°; C5-O6-C7-F8 179° | 0.35 |
| 3 | C3-N4-C5-O6 -136°; N4-C5-O6-C7 91°; C5-O6-C7-F8 -175° | 2.77 |
| 4 | C3-N4-C5-O6 -127°; N4-C5-O6-C7 -96°; C5-O6-C7-F8 56° | 3.07 |
| 5 | C3-N4-C5-O6 -180°; N4-C5-O6-C7 -180°; C5-O6-C7-F8 60° | 4.16 |

C#CC/C=N/C:

| conformer | shape | ΔE (kcal/mol) |
| --- | --- | --- |
| 1 | C2-C3-C4-N5 -129° | 0.00 |
| 2 | C2-C3-C4-N5 0° | 1.61 |

C#CC/C=N/CC=O:

| conformer | shape | ΔE (kcal/mol) |
| --- | --- | --- |
| 1 | C2-C3-C4-N5 -127°; C4-N5-C6-C7 128°; N5-C6-C7-O8 -149° | 0.00 |
| 2 | C2-C3-C4-N5 129°; C4-N5-C6-C7 128°; N5-C6-C7-O8 -154° | 0.02 |
| 3 | C2-C3-C4-N5 130°; C4-N5-C6-C7 -78°; N5-C6-C7-O8 18° | 0.85 |

C#CC/C=N\CC=O:

| conformer | shape | ΔE (kcal/mol) |
| --- | --- | --- |
| 1 | C2-C3-C4-N5 -139°; C4-N5-C6-C7 -70°; N5-C6-C7-O8 16° | 0.00 |
| 2 | C2-C3-C4-N5 79°; C4-N5-C6-C7 -170°; N5-C6-C7-O8 170° | 0.71 |
| 3 | C2-C3-C4-N5 -103°; C4-N5-C6-C7 167°; N5-C6-C7-O8 -164° | 0.89 |

C#CC/C=N\CN:

| conformer | shape | ΔE (kcal/mol) |
| --- | --- | --- |
| 1 | C2-C3-C4-N5 -111°; C4-N5-C6-N7 170°; N5-C6-N7-H14 56° | 0.00 |
| 2 | C2-C3-C4-N5 -68°; C4-N5-C6-N7 109°; N5-C6-N7-H14 -65° | 0.02 |
| 3 | C2-C3-C4-N5 -108°; C4-N5-C6-N7 175°; N5-C6-N7-H14 57° | 0.03 |
| 4 | C2-C3-C4-N5 -150°; C4-N5-C6-N7 -67°; N5-C6-N7-H14 -61° | 1.25 |
| 5 | C2-C3-C4-N5 -172°; C4-N5-C6-N7 79°; N5-C6-N7-H14 57° | 1.30 |